Conformers, computed (isolated molecules, atoms numbered as in the SMILES, hydrogens last, ±0.1 kcal/mol):

COC(=O)C1(C(=O)OC)[C@H](CN)CCC[C@@H]1SC

conformer: shape | energy above the lowest (kcal/mol)
1: C1-O2-C3-O4 -4°; O2-C3-C5-C6 9°; C3-C5-C6-O7 -120°; C5-C6-O8-C9 -179°; C5-C10-C11-N12 48°; C3 on C5 equatorial; C6 on C5 axial; C11 on C10 equatorial; S17 on C16 equatorial | 0.00
2: C1-O2-C3-O4 0°; O2-C3-C5-C6 -70°; C3-C5-C6-O7 -75°; C5-C6-O8-C9 -177°; C5-C10-C11-N12 163°; C3 on C5 axial; C6 on C5 equatorial; C11 on C10 axial; S17 on C16 axial | 2.07
3: C1-O2-C3-O4 4°; O2-C3-C5-C6 -75°; C3-C5-C6-O7 -81°; C5-C6-O8-C9 -177°; C5-C10-C11-N12 160°; C3 on C5 equatorial; C6 on C5 axial; C11 on C10 axial; S17 on C16 axial | 2.36
4: C1-O2-C3-O4 -1°; O2-C3-C5-C6 76°; C3-C5-C6-O7 -109°; C5-C6-O8-C9 -178°; C5-C10-C11-N12 159°; C3 on C5 equatorial; C6 on C5 axial; C11 on C10 axial; S17 on C16 axial | 2.51
5: C1-O2-C3-O4 7°; O2-C3-C5-C6 -109°; C3-C5-C6-O7 -109°; C5-C6-O8-C9 -176°; C5-C10-C11-N12 48°; C3 on C5 equatorial; C6 on C5 axial; C11 on C10 axial; S17 on C16 axial | 3.44

CC(=O)N[C@H]1NC(=O)[C@H]1C

1: C1-C2-N4-C5 -173°; C2-N4-C5-N6 70° | 0.00
2: C1-C2-N4-C5 -180°; C2-N4-C5-N6 81° | 0.02
3: C1-C2-N4-C5 174°; C2-N4-C5-N6 173° | 0.24
4: C1-C2-N4-C5 -180°; C2-N4-C5-N6 148° | 0.26

C=CCC[C@](N)(C#N)C=O

1: C1-C2-C3-C4 121°; C2-C3-C4-C5 -61°; C3-C4-C5-N6 75°; C4-C5-N6-H18 -81°; C4-C5-C9-O10 -130° | 0.00
2: C1-C2-C3-C4 117°; C2-C3-C4-C5 179°; C3-C4-C5-N6 63°; C4-C5-N6-H18 -170°; C4-C5-C9-O10 -105° | 0.48
3: C1-C2-C3-C4 -124°; C2-C3-C4-C5 57°; C3-C4-C5-N6 47°; C4-C5-N6-H18 -87°; C4-C5-C9-O10 -129° | 0.59
4: C1-C2-C3-C4 0°; C2-C3-C4-C5 -176°; C3-C4-C5-N6 64°; C4-C5-N6-H18 74°; C4-C5-C9-O10 -105° | 0.67
5: C1-C2-C3-C4 118°; C2-C3-C4-C5 180°; C3-C4-C5-N6 -56°; C4-C5-N6-H18 -162°; C4-C5-C9-O10 -110° | 1.06

CC(=O)CC=C=CC(N)=O

1: C1-C2-C4-C5 -162°; C2-C4-C5-C6 -87°; C6-C7-C8-N9 -6°; C7-C8-N9-H18 -10°; hydrogen bond N9-H···O3 2.11 Å | 0.00
2: C1-C2-C4-C5 164°; C2-C4-C5-C6 -135°; C6-C7-C8-N9 -2°; C7-C8-N9-H18 -171° | 2.77
3: C1-C2-C4-C5 -169°; C2-C4-C5-C6 130°; C6-C7-C8-N9 1°; C7-C8-N9-H18 14° | 2.79
4: C1-C2-C4-C5 -76°; C2-C4-C5-C6 -11°; C6-C7-C8-N9 175°; C7-C8-N9-H18 5° | 3.77